## Calculated reaction enthalpies from bond strengths (gas phase, 298.15 K, bond dissociation enthalpies in kJ/mol, machine-learned potential, ±2 kJ/mol)

CSSCc1ccc([N+](=O)[O-])cc1 + chlorine (ClCl) → O=[N+]([O-])c1ccc(Cl)cc1 + CSSCCl: ΔH -69.5 kJ/mol
  broken: C-C in CSSCc1ccc([N+](=O)[O-])cc1 416.3, Cl-Cl in chlorine (ClCl) 242.0
  formed: C-Cl in O=[N+]([O-])c1ccc(Cl)cc1 404.5, C-Cl in CSSCCl 323.3

C=NOC(=O)CC(=C)C + chloromethane (CCl) → isobutene (C=C(C)C) + C=NOC(=O)CCl: ΔH 10.5 kJ/mol
  broken: C-C in C=NOC(=O)CC(=C)C 394.9, C-Cl in chloromethane (CCl) 349.7
  formed: C-C in isobutene (C=C(C)C) 415.3, C-Cl in C=NOC(=O)CCl 318.8